Proton affinities (computed, gas phase, 298.15 K, machine-learned potential, ±0.5 kcal/mol):

**COC(C)=NCBr**

| ion formed | atom | proton affinity (kcal/mol) |
| --- | --- | --- |
| COC(C)=[NH+]CBr | N | 221.9 |
| C[OH+]C(C)=NCBr | O | 185.2 |

**COC(=O)c1ccncc1S**

| ion formed | atom | proton affinity (kcal/mol) |
| --- | --- | --- |
| COC(=O)c1cc[nH+]cc1S | N | 220.8 |
| COC(=[OH+])c1ccncc1S | O | 200.9 |
| COC(=O)c1ccncc1[SH2+] | S | 183.1 |
| C[OH+]C(=O)c1ccncc1S | O | 182.6 |

**C#CCNC(=O)c1cccc(Br)c1**

| ion formed | atom | proton affinity (kcal/mol) |
| --- | --- | --- |
| C#CCNC(=[OH+])c1cccc(Br)c1 | O | 212.3 |